**Conformers (computed, isolated molecules, atoms numbered as in the SMILES, hydrogens last, ±0.4 kJ/mol)**

**Cc1cccc(/C=C\CS(C)(=O)=O)c1**

| conformer | shape | ΔE (kJ/mol) |
| --- | --- | --- |
| 1 | C5-C6-C7-C8 -130°; C7-C8-C9-S10 111°; C8-C9-S10-C11 -65° | 0.0 |
| 2 | C5-C6-C7-C8 129°; C7-C8-C9-S10 -109°; C8-C9-S10-C11 66° | 0.0 |
| 3 | C5-C6-C7-C8 51°; C7-C8-C9-S10 108°; C8-C9-S10-C11 -65° | 0.2 |
| 4 | C5-C6-C7-C8 133°; C7-C8-C9-S10 113°; C8-C9-S10-C11 174° | 0.7 |

**C[C@@H](c1cnnc(N(C)c2occ(N)c2N)c1)c1cccnn1**

| conformer | shape | ΔE (kJ/mol) |
| --- | --- | --- |
| 1 | C1-C2-C3-C4 -61°; N6-C7-N8-C9 -7°; C7-N8-C10-O11 106°; C12-C13-N14-H33 28°; C13-C15-N16-H35 175° | 0.0 |
| 2 | C1-C2-C3-C4 63°; N6-C7-N8-C9 -6°; C7-N8-C10-O11 111°; C12-C13-N14-H33 -127°; C13-C15-N16-H35 167° | 9.7 |
| 3 | C1-C2-C3-C4 70°; N6-C7-N8-C9 -10°; C7-N8-C10-O11 70°; C12-C13-N14-H33 8°; C13-C15-N16-H35 -47° | 11.0 |
| 4 | C1-C2-C3-C4 74°; N6-C7-N8-C9 3°; C7-N8-C10-O11 -127°; C12-C13-N14-H33 131°; C13-C15-N16-H35 -169° | 11.1 |
| 5 | C1-C2-C3-C4 58°; N6-C7-N8-C9 -7°; C7-N8-C10-O11 98°; C12-C13-N14-H33 -9°; C13-C15-N16-H35 48° | 13.8 |

**OC[C@@H](CB(O)O)c1ccc(Cl)cc1**

| conformer | shape | ΔE (kJ/mol) |
| --- | --- | --- |
| 1 | H15-O1-C2-C3 -177°; O1-C2-C3-C4 63°; C2-C3-C4-B5 -86°; C3-C4-B5-O6 38°; C4-B5-O6-H21 4°; hydrogen bond O6-H···O1 1.80 Å | 0.0 |
| 2 | H15-O1-C2-C3 -179°; O1-C2-C3-C4 62°; C2-C3-C4-B5 -174°; C3-C4-B5-O6 -24°; C4-B5-O6-H21 -3° | 9.1 |
| 3 | H15-O1-C2-C3 -175°; O1-C2-C3-C4 64°; C2-C3-C4-B5 -86°; C3-C4-B5-O6 35°; C4-B5-O6-H21 6°; hydrogen bond O6-H···O1 1.81 Å | 11.2 |

**CC(=O)N[C@@]1(NC(=O)c2nccnn2)CN1**

| conformer | shape | ΔE (kJ/mol) |
| --- | --- | --- |
| 1 | C1-C2-N4-C5 176°; C2-N4-C5-N6 148°; N4-C5-N6-C7 52°; C5-N6-C7-O8 -4°; N6-C7-C9-N10 -180°; hydrogen bond N4-H···O8 2.10 Å; hydrogen bond N16-H···O3 1.96 Å | 0.0 |
| 2 | C1-C2-N4-C5 -165°; C2-N4-C5-N6 74°; N4-C5-N6-C7 60°; C5-N6-C7-O8 0°; N6-C7-C9-N10 -179° | 1.7 |
| 3 | C1-C2-N4-C5 -177°; C2-N4-C5-N6 -57°; N4-C5-N6-C7 -151°; C5-N6-C7-O8 6°; N6-C7-C9-N10 -177°; hydrogen bond N6-H···O3 2.19 Å; hydrogen bond N16-H···O8 1.99 Å | 3.1 |
| 4 | C1-C2-N4-C5 -176°; C2-N4-C5-N6 -58°; N4-C5-N6-C7 -153°; C5-N6-C7-O8 8°; N6-C7-C9-N10 -177°; hydrogen bond N6-H···O3 2.21 Å; hydrogen bond N16-H···O8 1.99 Å | 3.9 |
| 5 | C1-C2-N4-C5 174°; C2-N4-C5-N6 150°; N4-C5-N6-C7 51°; C5-N6-C7-O8 -4°; N6-C7-C9-N10 -3°; hydrogen bond N4-H···O8 2.09 Å; hydrogen bond N16-H···O3 1.96 Å | 4.5 |

**CC(=O)N[C@@H]1CO[C@@H]1C(C)C**

| conformer | shape | ΔE (kJ/mol) |
| --- | --- | --- |
| 1 | C1-C2-N4-C5 -178°; C2-N4-C5-C6 -158°; O7-C8-C9-C10 57° | 0.0 |
| 2 | C1-C2-N4-C5 178°; C2-N4-C5-C6 -156°; O7-C8-C9-C10 -180° | 0.1 |
| 3 | C1-C2-N4-C5 -178°; C2-N4-C5-C6 -158°; O7-C8-C9-C10 180° | 0.9 |
| 4 | C1-C2-N4-C5 -179°; C2-N4-C5-C6 -179°; O7-C8-C9-C10 78° | 8.9 |
| 5 | C1-C2-N4-C5 -176°; C2-N4-C5-C6 -160°; O7-C8-C9-C10 -54° | 11.1 |

**CS(=O)(=O)[C@@H]1CC[C@@H](C(F)F)C1=O**

| conformer | shape | ΔE (kJ/mol) |
| --- | --- | --- |
| 1 | C1-S2-C5-C6 -175°; C7-C8-C9-F10 52° | 0.0 |
| 2 | C1-S2-C5-C6 -175°; C7-C8-C9-F10 -64° | 1.8 |
| 3 | C1-S2-C5-C6 -176°; C7-C8-C9-F10 61° | 8.1 |
| 4 | C1-S2-C5-C6 -176°; C7-C8-C9-F10 -167° | 8.6 |
| 5 | C1-S2-C5-C6 -176°; C7-C8-C9-F10 -175° | 13.1 |